**Computed reaction energies (gas phase, 298.15 K, ±3 kJ/mol)**

reaction: heat of reaction (kJ/mol) | Gibbs energy of reaction (kJ/mol)
- CC(=O)NC1CC1N(C)CCCO + C ⇌ CCCN(C)C1CC1NC(C)=O + CO: 42 | 27
- CC(CCCN)S(C)(=O)=O + ClCl ⇌ CC(CCCN)S(=O)(=O)CCl + Cl: -93 | -95
- O=C(OC=CCCC=NO)C(F)(F)c1nnns1 + BrBr ⇌ O=C(OC(Br)C(Br)CCC=NO)C(F)(F)c1nnns1: -106 | -55
- CSC1CCCC(NC(C)=O)O1 + O ⇌ CC(=O)O + CSC1CCCC(N)O1: 16 | 10
- CSNC(=S)NN + ClCl ⇌ NNC(=S)NSCCl + Cl: -109 | -105
- C=CCC(CC(=O)O)=NO + C ⇌ C=CCC(CC)=NO + O=CO: 36 | 28
- NCc1ccc([N+](=O)[O-])o1 + ClCl ⇌ NC(Cl)c1ccc([N+](=O)[O-])o1 + Cl: -132 | -129